Electron affinities of radicals (calculated, isolated molecules, 298.15 K, from a machine-learned potential, ±0.5 kcal/mol):

radical,anion,electron affinity (kcal/mol)
N#C[C]1CCC(=O)CC1,N#C[C-]1CCC(=O)CC1,39.5
N#CC1CCC(=O)[C](O)C1,N#CC1CCC(=O)[C-](O)C1,41.3
N#C[C]1CCC(=O)C(O)C1,N#C[C-]1CCC(=O)C(O)C1,43.3
N#CC1C[CH]C(=O)CC1,N#CC1C[CH-]C(=O)CC1,48.9
NC(=O)C1CC(C2CC2)C[CH]C1=O,NC(=O)C1CC(C2CC2)C[CH-]C1=O,52.3
NC(=O)C1CC(Cc2ccccc2)C[CH]C1=O,NC(=O)C1CC(Cc2ccccc2)C[CH-]C1=O,53.2
NC(=O)C1CC(Cl)C[CH]C1=O,NC(=O)C1CC(Cl)C[CH-]C1=O,58.6
N#CC1C[CH]C(=O)C(O)C1,N#CC1C[CH-]C(=O)C(O)C1,59.2
NC(=O)C1CC(Br)C[CH]C1=O,NC(=O)C1CC(Br)C[CH-]C1=O,59.9
NC(=O)[C]1CC(C2CC2)CCC1=O,NC(=O)[C-]1CC(C2CC2)CCC1=O,59.9
NC(=O)[C]1CC(Cc2ccccc2)CCC1=O,NC(=O)[C-]1CC(Cc2ccccc2)CCC1=O,61.1
NC(=O)[C]1CC(Cl)CCC1=O,NC(=O)[C-]1CC(Cl)CCC1=O,66.5
NC(=O)[C]1CC(Br)CCC1=O,NC(=O)[C-]1CC(Br)CCC1=O,67.0
N#CC1CCC(=O)C([O])C1,N#CC1CCC(=O)C([O-])C1,70.0
[NH]C(=O)C1CC(C2CC2)CCC1=O,[NH-]C(=O)C1CC(C2CC2)CCC1=O,72.1
[NH]C(=O)C1CC(Cc2ccccc2)CCC1=O,[NH-]C(=O)C1CC(Cc2ccccc2)CCC1=O,76.6
[NH]C(=O)C1CC(Br)CCC1=O,[NH-]C(=O)C1CC(Br)CCC1=O,77.0
[NH]C(=O)C1CC(Cl)CCC1=O,[NH-]C(=O)C1CC(Cl)CCC1=O,80.0